Bond dissociation enthalpy by substituent, computed (gas phase, 298.15 K, ±0.5 kcal/mol):

| substituent | molecule | product | bond dissociation enthalpy (kcal/mol) |
| --- | --- | --- | --- |
| nitro | C=CCNC(C(=O)O)[N+](=O)[O-] | C=CCN[CH][N+](=O)[O-] + O=[C]O | 71.0 |
| 4-pyridyl | C=CCNC(C(=O)O)c1ccncc1 | C=CCN[CH]c1ccncc1 + O=[C]O | 71.5 |
| propynyl | C=CCNC(C#CC)C(=O)O | C=CCN[CH]C#CC + O=[C]O | 72.4 |
| mercapto | C=CCNC(S)C(=O)O | C=CCN[CH]S + O=[C]O | 81.1 |
| H | C=CCNCC(=O)O | [CH2]NCC=C + O=[C]O | 84.8 |
| dimethylamino | C=CCNC(C(=O)O)N(C)C | C=CCN[CH]N(C)C + O=[C]O | 85.4 |
| acetamido | C=CCNC(NC(C)=O)C(=O)O | C=CCN[CH]NC(C)=O + O=[C]O | 85.5 |

| substituent | molecule | product | bond dissociation enthalpy (kcal/mol) |
| --- | --- | --- | --- |
| tert-butyl | CC(C)(C)c1ccc(Br)s1 | CC(C)(C)c1[c]cc(Br)s1 + [H] | 114.5 |
| phenyl | Brc1ccc(-c2ccccc2)s1 | Brc1c[c]c(-c2ccccc2)s1 + [H] | 114.6 |
| aminomethyl | NCc1ccc(Br)s1 | NCc1[c]cc(Br)s1 + [H] | 114.7 |
| acetyl | CC(=O)c1ccc(Br)s1 | CC(=O)c1[c]cc(Br)s1 + [H] | 115.0 |
| isopropyl | CC(C)c1ccc(Br)s1 | CC(C)c1[c]cc(Br)s1 + [H] | 115.1 |
| ethyl | CCc1ccc(Br)s1 | CCc1[c]cc(Br)s1 + [H] | 115.1 |
| H | Brc1cccs1 (2-bromothiophene) | Brc1c[c]cs1 + [H] | 115.3 |
| methoxy | COc1ccc(Br)s1 | COc1[c]cc(Br)s1 + [H] | 116.1 |
| bromo | Brc1ccc(Br)s1 | Brc1[c]cc(Br)s1 + [H] | 116.7 |
| methoxycarbonyl | COC(=O)c1ccc(Br)s1 | COC(=O)c1[c]cc(Br)s1 + [H] | 116.7 |
| chloro | Clc1ccc(Br)s1 | Clc1[c]cc(Br)s1 + [H] | 117.0 |
| nitro | O=[N+]([O-])c1ccc(Br)s1 | O=[N+]([O-])c1[c]cc(Br)s1 + [H] | 118.3 |

| substituent | molecule | product | bond dissociation enthalpy (kcal/mol) |
| --- | --- | --- | --- |
| tert-butyl | CC(CC(N)=O)CC(C)(C)C | [CH3] + CC(C)(C)C[CH]CC(N)=O | 86.0 |
| methylsulfonyl | CC(CC(N)=O)CS(C)(=O)=O | [CH3] + CS(=O)(=O)C[CH]CC(N)=O | 86.6 |
| isopropyl | CC(C)CC(C)CC(N)=O | CC(C)C[CH]CC(N)=O + [CH3] | 88.2 |
| phenyl | CC(CC(N)=O)Cc1ccccc1 | [CH3] + NC(=O)C[CH]Cc1ccccc1 | 88.3 |
| carboxy | CC(CC(N)=O)CC(=O)O | [CH3] + NC(=O)C[CH]CC(=O)O | 88.8 |
| methoxy | COCC(C)CC(N)=O | COC[CH]CC(N)=O + [CH3] | 88.8 |
| trifluoromethyl | CC(CC(N)=O)CC(F)(F)F | [CH3] + NC(=O)C[CH]CC(F)(F)F | 88.9 |
| fluoro | CC(CF)CC(N)=O | [CH3] + NC(=O)C[CH]CF | 89.0 |
| methoxycarbonyl | COC(=O)CC(C)CC(N)=O | COC(=O)C[CH]CC(N)=O + [CH3] | 89.3 |
| nitro | CC(CC(N)=O)C[N+](=O)[O-] | [CH3] + NC(=O)C[CH]C[N+](=O)[O-] | 89.8 |
| ethynyl | C#CCC(C)CC(N)=O | C#CC[CH]CC(N)=O + [CH3] | 90.5 |
| cyano | CC(CC#N)CC(N)=O | [CH3] + N#CC[CH]CC(N)=O | 91.2 |